**Conformers of CC(=O)[C@@](CN)(C(F)F)C(C)(C)OC(=O)c1nsc(F)n1, calculated (gas phase, atoms numbered as in the SMILES, hydrogens last, ±0.1 kcal/mol)**

conformer  shape                                                                                        relative energy (kcal/mol)
1          C1-C2-C4-C5 30°; C2-C4-C5-N6 44°; C4-C5-N6-H27 75°; C2-C4-C7-F8 176°; C2-C4-C10-C11 164°     0.00
2          C1-C2-C4-C5 -143°; C2-C4-C5-N6 52°; C4-C5-N6-H27 -66°; C2-C4-C7-F8 67°; C2-C4-C10-C11 -166°  1.35
3          C1-C2-C4-C5 20°; C2-C4-C5-N6 157°; C4-C5-N6-H27 -64°; C2-C4-C7-F8 169°; C2-C4-C10-C11 -76°   1.39
4          C1-C2-C4-C5 -120°; C2-C4-C5-N6 49°; C4-C5-N6-H27 155°; C2-C4-C7-F8 66°; C2-C4-C10-C11 35°    2.42
5          C1-C2-C4-C5 -152°; C2-C4-C5-N6 76°; C4-C5-N6-H27 175°; C2-C4-C7-F8 -35°; C2-C4-C10-C11 -49°  2.71